Tautomers, calculated (isolated molecules, 298.15 K, ±0.2 to 0.7 kcal/mol)

| tautomer A | tautomer B | ΔH (A to B) (kcal/mol) | ΔG (A to B) (kcal/mol) | B at equilibrium (%) |
| --- | --- | --- | --- | --- |
| CC(O)=NC1CCN(C(=O)O)CC1 | CC(=O)NC1CCN(C(=O)O)CC1 | -13.0 | -13.3 | >99 |
| C=C(O)NC1CCN(C(=O)O)CC1 | CC(=O)NC1CCN(C(=O)O)CC1 | -25.0 | -25.7 | >99 |
| N=C(O)CNC(O)=CC=O | NC(=O)CNC(=O)CC=O | -16.8 | -17.5 | >99 |
| N=C(O)CN=C(O)CC=O | NC(=O)CNC(=O)CC=O | -25.0 | -25.0 | >99 |
| NC(=O)CN=C(O)CC=O | NC(=O)CNC(=O)CC=O | -13.0 | -13.1 | >99 |
| N=C(O)CNC(=O)CC=O | NC(=O)CNC(=O)CC=O | -13.2 | -12.7 | >99 |
| CCCC(=N)C(O)NCC | CCCC(N)C(=O)NCC | -20.3 | -20.5 | >99 |
| CCC=C(N)C(O)NCC | CCCC(N)C(=O)NCC | -24.9 | -24.9 | >99 |
| CCCC(N)=C(O)NCC | CCCC(N)C(=O)NCC | -24.7 | -24.8 | >99 |
| CCCC(N)C(O)=NCC | CCCC(N)C(=O)NCC | -14.0 | -14.4 | >99 |
| CN1CC(=C(O)O)CC1=O | CN1CC(C(=O)O)CC1=O | -23.8 | -23.0 | >99 |
| CN1CC(=C(O)O)C=C1O | CN1CC(C(=O)O)CC1=O | -49.8 | -49.5 | >99 |
| CN1CC(C(=O)O)C=C1O | CN1CC(C(=O)O)CC1=O | -26.8 | -27.2 | >99 |
| NCc1cnc(=O)[nH]c1 | NCc1cnc(O)nc1 | -2.9 | -2.7 | 99 |
| S=CCBr | SC=CBr | -2.1 | -1.8 | 96 |
| C=C(O)Nc1cccc(C=CCC(N)=O)c1 | CC(=O)Nc1cccc(C=CCC(N)=O)c1 | -26.7 | -26.1 | >99 |
| CC(O)=Nc1cccc(C=CCC(=N)O)c1 | CC(=O)Nc1cccc(C=CCC(N)=O)c1 | -23.7 | -23.3 | >99 |
| CC(O)=Nc1cccc(C=CC=C(N)O)c1 | CC(=O)Nc1cccc(C=CCC(N)=O)c1 | -30.1 | -29.4 | >99 |
| CC(=O)Nc1cccc(C=CCC(=N)O)c1 | CC(=O)Nc1cccc(C=CCC(N)=O)c1 | -13.8 | -12.9 | >99 |
| COOC(O)=CC(=O)O | COOC(=O)CC(=O)O | -7.4 | -8.6 | >99 |
| COOC(=O)C=C(O)O | COOC(=O)CC(=O)O | -7.7 | -9.0 | >99 |